# Proton affinities, calculated (gas phase, 298.15 K, ±0.5 kcal/mol)

## CCNc1cccc(C(C)=O)c1

ion formed	atom	proton affinity (kcal/mol)
CC[NH2+]c1cccc(C(C)=O)c1	N	218.9
CCNc1cccc(C(C)=[OH+])c1	O	211.4

## C=CC=CN(C)CC(C)=O

ion formed	atom	proton affinity (kcal/mol)
C=CC=C[NH+](C)CC(C)=O	N	224.0

## C=CCC1CCC=CC1OC(C)=O

ion formed	atom	proton affinity (kcal/mol)
C=CCC1CCC=CC1OC(C)=[OH+]	O	207.1
C=CCC1CCC=CC1[OH+]C(C)=O	O	191.7